Deprotonation enthalpies of COC1COC(C=O)C1, calculated (isolated molecules, 298.15 K, ±2 kJ/mol)

| ion formed | atom | deprotonation enthalpy (kJ/mol) |
| --- | --- | --- |
| COC1CO[C-](C=O)C1 | C | 1531.9 |